Conformers of O=C(O[C@H]1CCC[C@H]2CCCN[C@H]21)C1CCCC1 (calculated, gas phase, atoms numbered as in the SMILES, hydrogens last, ±0.4 kJ/mol):

{"conformer": "1", "shape": "O1-C2-O3-C4 0°; C2-O3-C4-C5 85°; O1-C2-C14-C15 107°; O3 on C4 equatorial; C9 on C8 equatorial; N12 on C13 axial; C7 on C8 axial; C4 on C13 equatorial", "relative_energy_kj_per_mol": 0.0}
{"conformer": "2", "shape": "O1-C2-O3-C4 2°; C2-O3-C4-C5 85°; O1-C2-C14-C15 -102°; O3 on C4 equatorial; C9 on C8 equatorial; N12 on C13 axial; C7 on C8 axial; C4 on C13 equatorial", "relative_energy_kj_per_mol": 1.1}
{"conformer": "3", "shape": "O1-C2-O3-C4 1°; C2-O3-C4-C5 82°; O1-C2-C14-C15 -117°; O3 on C4 equatorial; C9 on C8 equatorial; N12 on C13 axial; C7 on C8 axial; C4 on C13 equatorial", "relative_energy_kj_per_mol": 1.3}
{"conformer": "4", "shape": "O1-C2-O3-C4 1°; C2-O3-C4-C5 149°; O1-C2-C14-C15 45°; O3 on C4 equatorial; C9 on C8 equatorial; N12 on C13 axial; C7 on C8 axial; C4 on C13 equatorial", "relative_energy_kj_per_mol": 2.1}
{"conformer": "5", "shape": "O1-C2-O3-C4 -7°; C2-O3-C4-C5 166°; O1-C2-C14-C15 -8°; O3 on C4 equatorial; C9 on C8 equatorial; N12 on C13 axial; C7 on C8 axial; C4 on C13 equatorial", "relative_energy_kj_per_mol": 9.2}